Conformers of C[C@H]([C@H]1CC[C@]2(C)CCC[C@@H]12)[C@@H]1CCCCN1, calculated (gas phase, atoms numbered as in the SMILES, hydrogens last, ±0.4 kJ/mol)

{"conformer": "1", "shape": "C1-C2-C3-C4 50°; C1-C2-C12-C13 53°; C2 on C12 equatorial", "delta_e_kj_per_mol": 0.00}
{"conformer": "2", "shape": "C1-C2-C3-C4 14°; C1-C2-C12-C13 -54°; C2 on C12 equatorial", "delta_e_kj_per_mol": 9.59}
{"conformer": "3", "shape": "C1-C2-C3-C4 -63°; C1-C2-C12-C13 -52°; C2 on C12 equatorial", "delta_e_kj_per_mol": 9.95}
{"conformer": "4", "shape": "C1-C2-C3-C4 15°; C1-C2-C12-C13 -173°; C2 on C12 equatorial", "delta_e_kj_per_mol": 10.01}
{"conformer": "5", "shape": "C1-C2-C3-C4 -55°; C1-C2-C12-C13 -170°; C2 on C12 equatorial", "delta_e_kj_per_mol": 12.46}